**Conformers of CCC[Si@@](C)(CS(=O)(=O)c1cnnn1CN)[C@@]1(Cl)CS[C@@H](O)N1 (computed, gas phase, atoms numbered as in the SMILES, hydrogens last, ±0.004 eV)**

conformer	shape	ΔE (eV)
1	C1-C2-C3-Si4 -61°; C2-C3-Si4-C5 60°; C3-Si4-C6-S7 34°; Si4-C6-S7-O8 -94°; C6-S7-C10-C11 110°; hydrogen bond N16-H···O9 2.18 Å; hydrogen bond O22-H···N16 1.94 Å	0.000
2	C1-C2-C3-Si4 67°; C2-C3-Si4-C5 175°; C3-Si4-C6-S7 -157°; Si4-C6-S7-O8 75°; C6-S7-C10-C11 96°; hydrogen bond N16-H···O8 2.28 Å; hydrogen bond N23-H···O9 2.05 Å	0.051
3	C1-C2-C3-Si4 178°; C2-C3-Si4-C5 27°; C3-Si4-C6-S7 172°; Si4-C6-S7-O8 -81°; C6-S7-C10-C11 83°; hydrogen bond O22-H···O8 2.08 Å	0.150
4	C1-C2-C3-Si4 -95°; C2-C3-Si4-C5 180°; C3-Si4-C6-S7 175°; Si4-C6-S7-O8 52°; C6-S7-C10-C11 94°; hydrogen bond O22-H···O9 2.06 Å	0.161
5	C1-C2-C3-Si4 -178°; C2-C3-Si4-C5 46°; C3-Si4-C6-S7 -92°; Si4-C6-S7-O8 55°; C6-S7-C10-C11 -1°	0.341